Electron affinities of radicals (computed, isolated molecules, 298.15 K, from a machine-learned potential, ±2 kJ/mol)

radical,anion,electron affinity (kJ/mol)
[CH2]C(=O)Nc1cocn1,[CH2-]C(=O)Nc1cocn1,183.5
[CH2]C(=O)Nc1coc(S)n1,[CH2-]C(=O)Nc1coc(S)n1,190.8
[CH2]C(=O)Nc1nc(-c2ccccc2)co1,[CH2-]C(=O)Nc1nc(-c2ccccc2)co1,207.8
[CH2]C(=O)Nc1coc([N+](=O)[O-])n1,[CH2-]C(=O)Nc1coc([N+](=O)[O-])n1,234.2
CC(=O)[N]c1cocn1,CC(=O)[N-]c1cocn1,266.9
CC(=O)Nc1coc([S])n1,CC(=O)Nc1coc([S-])n1,269.1
CC(=O)[N]c1coc(S)n1,CC(=O)[N-]c1coc(S)n1,271.2
CC(=O)[N]c1nc(-c2ccccc2)co1,CC(=O)[N-]c1nc(-c2ccccc2)co1,282.6
CC(=O)[N]c1coc([N+](=O)[O-])n1,CC(=O)[N-]c1coc([N+](=O)[O-])n1,337.3